Calculated isomers (isolated molecules, 298.15 K)

**C11H7BrO2 (±0.03 eV)**

isomer: relative enthalpy (eV)
O=C(O)c1cccc2ccc(Br)cc12: 0.107
O=C(O)c1ccc2cccc(Br)c2c1: 0.000

**C7H7NOS (±0.009 eV)**

O=C[C@H]1N[C@H]1c1cccs1: 0.121
O=C[C@H]1N[C@@H]1c1cccs1: 0.000